Computed vibrations (gas phase, harmonic):

COC/C=C\C=N/c1ccncc1, C10H12N2O

Frequencies (harmonic, cm-1): 8, 30, 65, 70, 114, 123, 220, 226, 233, 259, 379, 388, 390, 497, 506, 560, 643, 676, 726, 749, 761, 810, 858, 870, 931, 974, 984, 1001, 1006, 1011, 1024, 1040, 1081, 1100, 1121, 1175, 1188, 1224, 1237, 1246, 1255, 1283, 1290, 1355, 1385, 1432, 1444, 1458, 1482, 1501, 1502, 1520, 1522, 1600, 1634, 1663, 1704, 2959, 2981, 3002, 3061, 3146, 3150, 3170, 3172, 3176, 3203, 3205, 3212
Zero-point energy: 128.6 kcal/mol
Entropy at 298.15 K (vibrations below 60 cm^-1 counted as 60): 470.1 J/(mol K)
Rotational constants (GHz): 2.471, 0.309, 0.303

c1cc2oncc2nc1CCC1CCC1, C12H14N2O

Frequencies (harmonic, cm-1): 21, 37, 58, 115, 136, 156, 222, 252, 313, 353, 406, 432, 446, 477, 512, 602, 608, 614, 679, 749, 754, 786, 788, 806, 831, 874, 885, 892, 911, 923, 937, 940, 958, 977, 979, 987, 1014, 1080, 1123, 1141, 1147, 1180, 1188, 1211, 1224, 1237, 1258, 1266, 1270, 1288, 1292, 1297, 1316, 1331, 1352, 1380, 1408, 1452, 1480, 1482, 1486, 1490, 1494, 1517, 1551, 1639, 1641, 3025, 3039, 3045, 3047, 3054, 3068, 3077, 3100, 3103, 3114, 3130, 3192, 3220, 3259
Zero-point energy: 151.7 kcal/mol
Entropy at 298.15 K (vibrations below 60 cm^-1 counted as 60): 466.3 J/(mol K)
Rotational constants (GHz): 1.394, 0.298, 0.291